One bond to hydrogen stretched or pressed: calculated positions (Å) and forces (eV/Å, ±0.009); atoms in the order of the SMILES, hydrogens last

molecule	bond	relaxed length (Å)	length (Å)	force on H, away from its neighbour (eV/Å)	energy above the relaxed shape (eV)
C/C(=C/F)OC(F)(F)F	C1–H11	1.088	1.198	-2.666	0.162
O=C(O)C(=S)CCCO	O9–H17	0.959	1.152	-5.242	0.631

C/C(=C/F)OC(F)(F)F:

C1: at (0.047, -0.560, -1.341); force (1.404, 1.368, -1.308)
C2: at (-0.530, 0.229, -0.218); force (0.079, 0.037, -0.071)
C3: at (-1.834, 0.393, -0.026); force (-0.004, 0.007, 0.009)
F4: at (-2.317, 1.114, 0.986); force (0.011, -0.018, -0.016)
O5: at (0.323, 0.923, 0.637); force (-0.034, 0.011, 0.003)
C6: at (1.316, 0.229, 1.224); force (0.029, 0.001, 0.013)
F7: at (1.794, 0.959, 2.211); force (-0.002, -0.002, -0.010)
F8: at (2.321, -0.033, 0.382); force (0.003, -0.006, 0.007)
F9: at (0.901, -0.939, 1.711); force (-0.004, -0.005, 0.001)
H10: at (0.619, -1.413, -0.978); force (0.072, 0.065, -0.058)
H11: at (0.774, 0.122, -2.005); force (-1.615, -1.517, 1.482)
H12: at (-0.760, -0.932, -1.968); force (0.058, 0.055, -0.045)
H13: at (-2.587, -0.027, -0.673); force (0.004, 0.004, -0.004)

O=C(O)C(=S)CCCO:

O1: at (1.015, -0.262, -1.978); force (0.004, 0.008, 0.001)
C2: at (1.507, -0.578, -0.927); force (-0.020, -0.045, -0.022)
O3: at (2.275, -1.655, -0.796); force (-0.010, 0.031, 0.004)
C4: at (1.299, 0.251, 0.332); force (0.011, -0.002, 0.011)
S5: at (2.152, -0.067, 1.675); force (-0.009, 0.005, 0.000)
C6: at (0.277, 1.339, 0.228); force (0.000, 0.003, 0.018)
C7: at (-1.120, 0.862, 0.662); force (0.037, 0.011, 0.009)
C8: at (-1.662, -0.280, -0.165); force (-0.131, -0.085, -0.214)
O9: at (-0.905, -1.443, 0.158); force (-0.614, -3.623, -3.483)
H10: at (2.581, -1.677, 0.128); force (0.004, -0.009, -0.004)
H11: at (0.235, 1.683, -0.805); force (0.001, -0.002, -0.002)
H12: at (0.581, 2.161, 0.873); force (-0.003, -0.006, -0.005)
H13: at (-1.804, 1.709, 0.586); force (0.009, -0.033, -0.001)
H14: at (-1.089, 0.555, 1.709); force (0.011, 0.002, 0.029)
H15: at (-1.573, -0.051, -1.230); force (-0.012, 0.039, 0.013)
H16: at (-2.717, -0.441, 0.073); force (-0.003, 0.013, -0.009)
H17: at (-1.081, -2.237, -0.658); force (0.728, 3.692, 3.652)